Conformers of FC(F)(F)c1ccc(CSCBr)cc1, calculated (isolated molecules, atoms numbered as in the SMILES, hydrogens last, ±0.4 kJ/mol)

conformer: shape | relative energy (kJ/mol)
1: F1-C2-C5-C6 155°; C7-C8-C9-S10 -71°; C8-C9-S10-C11 -58°; C9-S10-C11-Br12 -67° | 0.0
2: F1-C2-C5-C6 29°; C7-C8-C9-S10 70°; C8-C9-S10-C11 58°; C9-S10-C11-Br12 66° | 0.0
3: F1-C2-C5-C6 -31°; C7-C8-C9-S10 -89°; C8-C9-S10-C11 179°; C9-S10-C11-Br12 68° | 8.5
4: F1-C2-C5-C6 151°; C7-C8-C9-S10 -67°; C8-C9-S10-C11 -61°; C9-S10-C11-Br12 87° | 10.8
5: F1-C2-C5-C6 153°; C7-C8-C9-S10 66°; C8-C9-S10-C11 60°; C9-S10-C11-Br12 179° | 17.2